Conformers (computed, gas phase, atoms numbered as in the SMILES, hydrogens last, machine-learned potential, ±0.1 kcal/mol)

**NS(=O)(=O)[C@@H]1CCN[C@@H]2CCCC[C@H]12**

conformer: shape | ΔE (kcal/mol)
- 1: H15-N1-S2-O3 8°; N1-S2-C5-C6 -69°; S2 on C5 equatorial; C10 on C9 equatorial; C13 on C14 axial; N8 on C9 axial; C5 on C14 equatorial | 0.00
- 2: H15-N1-S2-O3 1°; N1-S2-C5-C6 50°; S2 on C5 equatorial; C10 on C9 equatorial; C13 on C14 axial; N8 on C9 axial; C5 on C14 equatorial | 0.60
- 3: H15-N1-S2-O3 132°; N1-S2-C5-C6 -69°; S2 on C5 equatorial; C10 on C9 equatorial; C13 on C14 axial; N8 on C9 axial; C5 on C14 equatorial | 0.79
- 4: H15-N1-S2-O3 6°; N1-S2-C5-C6 175°; S2 on C5 equatorial; C10 on C9 equatorial; C13 on C14 axial; N8 on C9 axial; C5 on C14 equatorial | 0.86
- 5: H15-N1-S2-O3 2°; N1-S2-C5-C6 50°; S2 on C5 equatorial; C10 on C9 equatorial; C13 on C14 axial; N8 on C9 axial; C5 on C14 equatorial | 1.74

**NS(=O)(=O)[C@@H]1CCN[C@H]2CCCC[C@@H]21**

- 1: H15-N1-S2-O3 6°; N1-S2-C5-C6 -157°; S2 on C5 axial; C10 on C9 equatorial; C13 on C14 equatorial; N8 on C9 equatorial; C5 on C14 equatorial | 0.00
- 2: H15-N1-S2-O3 124°; N1-S2-C5-C6 -50°; S2 on C5 axial; C10 on C9 equatorial; C13 on C14 equatorial; N8 on C9 equatorial; C5 on C14 equatorial | 0.13
- 3: H15-N1-S2-O3 -124°; N1-S2-C5-C6 -156°; S2 on C5 axial; C10 on C9 equatorial; C13 on C14 equatorial; N8 on C9 equatorial; C5 on C14 equatorial | 0.91
- 4: H15-N1-S2-O3 -132°; N1-S2-C5-C6 -49°; S2 on C5 axial; C10 on C9 equatorial; C13 on C14 equatorial; N8 on C9 equatorial; C5 on C14 equatorial | 1.03
- 5: H15-N1-S2-O3 5°; N1-S2-C5-C6 82°; S2 on C5 axial; C10 on C9 equatorial; C13 on C14 equatorial; N8 on C9 equatorial; C5 on C14 equatorial | 1.93

**NS(=O)(=O)[C@@H]1CCN[C@H]2CCCC[C@H]21**

- 1: H15-N1-S2-O3 121°; N1-S2-C5-C6 -49°; S2 on C5 equatorial; C10 on C9 axial; C13 on C14 equatorial; N8 on C9 equatorial; C5 on C14 axial | 0.00
- 2: H15-N1-S2-O3 0°; N1-S2-C5-C6 75°; S2 on C5 equatorial; C10 on C9 axial; C13 on C14 equatorial; N8 on C9 equatorial; C5 on C14 axial | 0.16
- 3: H15-N1-S2-O3 -178°; N1-S2-C5-C6 -155°; S2 on C5 equatorial; C10 on C9 axial; C13 on C14 equatorial; N8 on C9 equatorial; C5 on C14 axial | 2.29
- 4: H15-N1-S2-O3 -133°; N1-S2-C5-C6 -174° | 2.52
- 5: H15-N1-S2-O3 -126°; N1-S2-C5-C6 -63° | 2.83

**NS(=O)(=O)[C@@H]1CCNC[C@@H]1C(=O)Nc1ccccc1/C=N/O**

- 1: H23-N1-S2-O3 -6°; N1-S2-C5-C6 66°; C9-C10-C11-O12 -44°; C10-C11-N13-C14 178°; C11-N13-C14-C15 31°; S2 on C5 equatorial; C11 on C10 axial; hydrogen bond N1-H···N21 2.15 Å; hydrogen bond N8-H···O12 2.22 Å; hydrogen bond N13-H···N21 1.93 Å; hydrogen bond O22-H···O4 2.08 Å | 0.00
- 2: H23-N1-S2-O3 138°; N1-S2-C5-C6 -173°; C9-C10-C11-O12 149°; C10-C11-N13-C14 -179°; C11-N13-C14-C15 -30°; S2 on C5 axial; C11 on C10 equatorial; hydrogen bond N1-H···N21 2.15 Å; hydrogen bond N13-H···N21 1.93 Å; hydrogen bond O22-H···O4 2.08 Å | 4.54
- 3: H23-N1-S2-O3 26°; N1-S2-C5-C6 175°; C9-C10-C11-O12 129°; C10-C11-N13-C14 -173°; C11-N13-C14-C15 -8°; S2 on C5 equatorial; C11 on C10 axial; hydrogen bond N1-H···O12 2.20 Å; hydrogen bond N8-H···N21 2.25 Å; hydrogen bond N13-H···N21 1.93 Å | 5.64
- 4: H23-N1-S2-O3 0°; N1-S2-C5-C6 50°; C9-C10-C11-O12 -43°; C10-C11-N13-C14 163°; C11-N13-C14-C15 -123°; S2 on C5 equatorial; C11 on C10 axial; hydrogen bond N13-H···O4 2.26 Å | 6.94
- 5: H23-N1-S2-O3 -57°; N1-S2-C5-C6 25°; C9-C10-C11-O12 32°; C10-C11-N13-C14 -173°; C11-N13-C14-C15 18°; hydrogen bond N1-H···N8 2.07 Å; hydrogen bond N13-H···N21 1.82 Å; hydrogen bond O22-H···O3 1.87 Å | 8.95

**NS(=O)(=O)[C@@H]1CCNC[C@H]1NO**

- 1: H13-N1-S2-O3 -128°; N1-S2-C5-C6 64°; C9-C10-N11-O12 -75°; C10-N11-O12-H25 127°; S2 on C5 equatorial; N11 on C10 equatorial; hydrogen bond N11-H···O4 2.05 Å | 0.00
- 2: H13-N1-S2-O3 128°; N1-S2-C5-C6 -61°; C9-C10-N11-O12 -72°; C10-N11-O12-H25 127°; S2 on C5 equatorial; N11 on C10 equatorial; hydrogen bond N11-H···O4 2.10 Å | 0.51
- 3: H13-N1-S2-O3 122°; N1-S2-C5-C6 -47°; C9-C10-N11-O12 65°; C10-N11-O12-H25 109°; S2 on C5 equatorial; N11 on C10 equatorial; hydrogen bond O12-H···O4 2.15 Å | 0.71
- 4: H13-N1-S2-O3 25°; N1-S2-C5-C6 -169°; C9-C10-N11-O12 -152°; C10-N11-O12-H25 116°; S2 on C5 equatorial; N11 on C10 equatorial; hydrogen bond N1-H···O12 2.06 Å | 1.89
- 5: H13-N1-S2-O3 -4°; N1-S2-C5-C6 -170°; C9-C10-N11-O12 -156°; C10-N11-O12-H25 -133°; S2 on C5 axial; N11 on C10 axial | 3.36

**NS(=O)(=O)[C@@H]1CCNCC[C@@H]2CNCC[C@@H]21**

- 1: H17-N1-S2-O3 137°; N1-S2-C5-C6 -63°; C10 on C11 axial; C5 on C16 equatorial | 0.00
- 2: H17-N1-S2-O3 13°; N1-S2-C5-C6 -64°; C10 on C11 axial; C5 on C16 equatorial | 1.03
- 3: H17-N1-S2-O3 2°; N1-S2-C5-C6 -173°; C10 on C11 axial; C5 on C16 equatorial | 1.62
- 4: H17-N1-S2-O3 126°; N1-S2-C5-C6 -169°; C10 on C11 axial; C5 on C16 equatorial | 3.92
- 5: H17-N1-S2-O3 4°; N1-S2-C5-C6 60°; C10 on C11 axial; C5 on C16 equatorial | 4.64